## Reaction enthalpies from bond strengths, computed (gas phase, 298.15 K, bond dissociation enthalpies in kJ/mol, machine-learned potential, ±2 kJ/mol)

CC(C)COC(=O)CC(=O)O + chlorine, ClCl -> O=C(O)CC(=O)OCCl + CC(C)Cl: ΔH -84.8 kJ/mol
  broken: C-C in CC(C)COC(=O)CC(=O)O 376.0, Cl-Cl in chlorine, ClCl 242.0
  formed: C-Cl in O=C(O)CC(=O)OCCl 346.0, C-Cl in CC(C)Cl 356.8

NC(O)C[N+](=O)[O-] + ammonia, N -> NC[N+](=O)[O-] + NCO: ΔH 48.5 kJ/mol
  broken: C-C in NC(O)C[N+](=O)[O-] 368.0, N-H in ammonia, N 448.6
  formed: C-N in NC[N+](=O)[O-] 372.2, C-H in NCO 395.9

CC(=O)Nc1cnc(S(C)(=O)=O)nc1 + hydrogen peroxide, OO -> CC(=O)Nc1cnc(O)nc1 + CS(=O)(=O)O: ΔH -347.1 kJ/mol
  broken: C-S in CC(=O)Nc1cnc(S(C)(=O)=O)nc1 314.7, O-O in hydrogen peroxide, OO 209.5
  formed: C-O in CC(=O)Nc1cnc(O)nc1 493.0, S-O in CS(=O)(=O)O 378.3

NC(=O)c1ccc(C(=O)O)nn1 + chlorine, ClCl -> NC(=O)c1ccc(Cl)nn1 + O=C(O)Cl: ΔH -70.0 kJ/mol
  broken: C-C in NC(=O)c1ccc(C(=O)O)nn1 429.8, Cl-Cl in chlorine, ClCl 242.0
  formed: C-Cl in NC(=O)c1ccc(Cl)nn1 389.8, C-Cl in O=C(O)Cl 352.0

CS(=O)(=O)CC(=O)Cl + ammonia, N -> CS(=O)(=O)CN + O=CCl: ΔH 41.6 kJ/mol
  broken: C-C in CS(=O)(=O)CC(=O)Cl 350.9, N-H in ammonia, N 448.6
  formed: C-N in CS(=O)(=O)CN 376.4, C-H in O=CCl 381.5